# Computed proton affinities of O=CC(=O)Br (isolated molecules, 298.15 K, ±0.017 eV)

ion formed	atom	proton affinity (eV)
O=CC(=[OH+])Br	O	7.307
O=C(Br)C=[OH+]	O	7.187